# Conformers of COC(=O)[C@H](O)n1nccn1 (calculated, gas phase, atoms numbered as in the SMILES, hydrogens last, ±0.004 eV)

conformer: shape | relative energy (eV)
1: C1-O2-C3-O4 4°; O2-C3-C5-O6 -172°; C3-C5-O6-H16 -19°; C3-C5-N7-N8 -139°; hydrogen bond O6-H···O4 2.09 Å | 0.000
2: C1-O2-C3-O4 -3°; O2-C3-C5-O6 18°; C3-C5-O6-H16 -40°; C3-C5-N7-N8 50° | 0.097